Enthalpies of isomers, computed (isolated molecules, 298.15 K)

C8H5F2N3O2 (±0.7 kcal/mol):

isomer	ΔH relative to the lowest isomer listed (kcal/mol)
O=[N+]([O-])c1cc2[nH]cc(C(F)F)c2cn1	1.5
FC(F)c1ccccc1Oc1nnno1	0.0

C12H15FO (±0.6 kcal/mol):

isomer	ΔH relative to the lowest isomer listed (kcal/mol)
F[C@H](COc1ccccc1)C1CCC1	33.3
C=CCC[C@H](F)c1ccc(OC)cc1	29.6
C=CC[C@H](CO)Cc1ccc(F)cc1	23.6
C=C(C)C[C@H](CO)c1ccc(F)cc1	20.9
C=C(C)[C@H](CO)Cc1ccc(F)cc1	20.3
CC(=O)C[C@H](F)Cc1ccc(C)cc1	0.0

C15H19Cl (±0.3 kcal/mol):

isomer	ΔH relative to the lowest isomer listed (kcal/mol)
Clc1ccc([C@H]2CC[C@@H](C3CCC3)C2)cc1	0.0
Clc1ccc([C@H]2CC[C@H](C3CCC3)C2)cc1	0.0